**Enthalpies of homolysis (computed, isolated molecules, 298.15 K, from a machine-learned potential, ±0.02 eV)**

**CC(C)(C)CCCS**

bond: radicals formed; enthalpy of homolysis (eV)
C-H: [CH2]C(C)(C)CCCS + [H]; 4.425
C-H: CC(C)(C)[CH]CCS + [H]; 4.300
C-H: CC(C)(C)C[CH]CS + [H]; 4.210
C-H: CC(C)(C)CC[CH]S + [H]; 4.071
C-C: [CH2]C(C)(C)C + [CH2]CS; 3.819
S-H: CC(C)(C)CCC[S] + [H]; 3.765
C-C: [CH3] + C[C](C)CCCS; 3.759
C-C: C[C](C)C + [CH2]CCS; 3.720
C-C: [CH2]CC(C)(C)C + [CH2]S; 3.583
C-S: [CH2]CCC(C)(C)C + [SH]; 3.248

**CCCC=Cc1cccc(N)c1**

C-C: [CH]=CCCC + Nc1c[c]ccc1; 5.046
C-H: CCCC=Cc1cc[c]c(N)c1 + [H]; 4.919
C-H: CCCC=Cc1[c]ccc(N)c1 + [H]; 4.899
C-H: CCCC=Cc1[c]c(N)ccc1 + [H]; 4.883
C-H: CCCC=Cc1c[c]cc(N)c1 + [H]; 4.870
C-H: CCC[C]=Cc1cccc(N)c1 + [H]; 4.674
C-H: CCCC=[C]c1cccc(N)c1 + [H]; 4.507
C-N: CCCC=Cc1c[c]ccc1 + [NH2]; 4.504
C-H: [CH2]CCC=Cc1cccc(N)c1 + [H]; 4.390
C-C: [CH2]CC + [CH]=Cc1cccc(N)c1; 4.365
C-H: C[CH]CC=Cc1cccc(N)c1 + [H]; 4.289
N-H: CCCC=Cc1cccc([NH])c1 + [H]; 3.933
C-C: [CH3] + [CH2]CC=Cc1cccc(N)c1; 3.889
C-H: CC[CH]C=Cc1cccc(N)c1 + [H]; 3.520
C-C: [CH2]C + [CH2]C=Cc1cccc(N)c1; 3.022